**Computed acidities of [SiH3]C[SiH2]S (isolated molecules, 298.15 K, from a machine-learned potential, ±0.4 kcal/mol)**

ion formed	atom	deprotonation enthalpy (kcal/mol)
[SiH3]C[SiH2][S-]	S	331.2